Proton affinities of COCP(C)N(C(C)=O)c1cc(C=O)nnn1 (calculated, isolated molecules, 298.15 K, from a machine-learned potential, ±0.6 kcal/mol)

ion formed	atom	proton affinity (kcal/mol)
COCP(C)N(C(C)=O)c1cc(C=O)nn[nH+]1	N	223.8
COC[PH+](C)N(C(C)=O)c1cc(C=O)nnn1	P	221.6
COCP(C)N(C(C)=O)c1cc(C=O)[nH+]nn1	N	219.9
COCP(C)N(C(C)=O)c1cc(C=O)n[nH+]n1	N	217.2
COCP(C)N(C(C)=[OH+])c1cc(C=O)nnn1	O	217.1
COCP(C)N(C(C)=O)c1cc(C=[OH+])nnn1	O	193.6